Bond dissociation enthalpies of Nc1cc[nH]c(=O)n1 (calculated, gas phase, 298.15 K, machine-learned potential, ±0.02 eV)

| bond | radicals formed | bond dissociation enthalpy (eV) |
| --- | --- | --- |
| N-H | NC1=NC(=O)[N]C=C1 + [H] | 4.456 |
| N-H | [NH]c1cc[nH]c(=O)n1 + [H] | 4.585 |
| C-N | [NH2] + O=c1n[c]cc[nH]1 | 4.645 |
| C-H | Nc1c[c][nH]c(=O)n1 + [H] | 4.862 |
| C-H | Nc1[c]c[nH]c(=O)n1 + [H] | 5.052 |